**Proton affinities of Nc1nnc(O)[nH]1 (computed, isolated molecules, 298.15 K, from a machine-learned potential, ±1.8 kJ/mol)**

{"ion_formed": "Nc1[nH]c(O)n[nH+]1", "atom": "N", "proton_affinity_kj_per_mol": 949.5}
{"ion_formed": "[NH3+]c1nnc(O)[nH]1", "atom": "N", "proton_affinity_kj_per_mol": 810.2}
{"ion_formed": "Nc1nnc([OH2+])[nH]1", "atom": "O", "proton_affinity_kj_per_mol": 669.0}